**Computed tautomeric equilibria (gas phase, 298.15 K, machine-learned potential, ±2 kJ/mol)**

{"tautomer_a": "CC(CCO)c1c[nH]c(C#Cc2cncnn2)n1", "tautomer_b": "CC(CCO)c1cnc(C#Cc2cncnn2)[nH]1", "delta_h_a_to_b_kj_per_mol": 5.3, "delta_g_a_to_b_kj_per_mol": 3.2}
{"tautomer_a": "CC(CN)c1nn[nH]n1", "tautomer_b": "CC(CN)c1nnn[nH]1", "delta_h_a_to_b_kj_per_mol": -10.8, "delta_g_a_to_b_kj_per_mol": -9.5}
{"tautomer_a": "CC(CNO)c1cc[nH]n1", "tautomer_b": "CC(CNO)c1ccn[nH]1", "delta_h_a_to_b_kj_per_mol": -3.2, "delta_g_a_to_b_kj_per_mol": -4.3}
{"tautomer_a": "CC(CO)C(=NO)C1CCCSC1", "tautomer_b": "CC(CO)C(N=O)C1CCCSC1", "delta_h_a_to_b_kj_per_mol": 74.6, "delta_g_a_to_b_kj_per_mol": 73.6}
{"tautomer_a": "CC(CO)C(C)c1ccncn1", "tautomer_b": "CC(=C1C=CNC=N1)C(C)CO", "delta_h_a_to_b_kj_per_mol": 80.1, "delta_g_a_to_b_kj_per_mol": 74.3}
{"tautomer_a": "CC(CO)C(C)c1ccncn1", "tautomer_b": "CC(=C1C=CN=CN1)C(C)CO", "delta_h_a_to_b_kj_per_mol": 75.6, "delta_g_a_to_b_kj_per_mol": 71.6}
{"tautomer_a": "CC(CO)C1CNc2nnc(B(O)O)nc2C1", "tautomer_b": "CC(CO)C1CN=C2NN=C(B(O)O)N=C2C1", "delta_h_a_to_b_kj_per_mol": 29.6, "delta_g_a_to_b_kj_per_mol": 27.2}
{"tautomer_a": "CC(CO)Oc1nc(NO)cnc1Br", "tautomer_b": "CC(CO)Oc1[nH]c(=NO)cnc1Br", "delta_h_a_to_b_kj_per_mol": 44.4, "delta_g_a_to_b_kj_per_mol": 44.3}
{"tautomer_a": "CC(CO)Oc1nc(NO)cnc1Br", "tautomer_b": "CC(CO)OC1=C(Br)NC=C(N=O)N1", "delta_h_a_to_b_kj_per_mol": 152.0, "delta_g_a_to_b_kj_per_mol": 150.7}